## Bond dissociation enthalpy by substituent, computed (isolated molecules, 298.15 K, machine-learned potential, ±0.6 kcal/mol)

substituent,molecule,product,bond dissociation enthalpy (kcal/mol)
acetamido,CC(=O)Nc1cccc(OCO)c1,CC(=O)Nc1[c]ccc(OCO)c1 + [H],114.1
benzyl,OCOc1cccc(Cc2ccccc2)c1,OCOc1cc[c]c(Cc2ccccc2)c1 + [H],113.5
fluoro,OCOc1cccc(F)c1,OCOc1cc[c]c(F)c1 + [H],116.0
hydroxy,OCOc1cccc(O)c1,OCOc1cc[c]c(O)c1 + [H],114.2
methoxy,COc1cccc(OCO)c1,COc1[c]ccc(OCO)c1 + [H],113.6
acetyl,CC(=O)c1cccc(OCO)c1,CC(=O)c1[c]ccc(OCO)c1 + [H],112.8
vinyl,C=Cc1cccc(OCO)c1,C=Cc1[c]ccc(OCO)c1 + [H],113.3
methylsulfonyl,CS(=O)(=O)c1cccc(OCO)c1,CS(=O)(=O)c1[c]ccc(OCO)c1 + [H],115.5
methoxycarbonyl,COC(=O)c1cccc(OCO)c1,COC(=O)c1[c]ccc(OCO)c1 + [H],114.6
methylthio,CSc1cccc(OCO)c1,CSc1[c]ccc(OCO)c1 + [H],114.2
acetoxy,CC(=O)Oc1cccc(OCO)c1,CC(=O)Oc1[c]ccc(OCO)c1 + [H],114.9
phenyl,OCOc1cccc(-c2ccccc2)c1,OCOc1cc[c]c(-c2ccccc2)c1 + [H],113.4
formyl,O=Cc1cccc(OCO)c1,O=Cc1[c]ccc(OCO)c1 + [H],114.3
methyl,Cc1cccc(OCO)c1,Cc1[c]ccc(OCO)c1 + [H],113.4
mercapto,OCOc1cccc(S)c1,OCOc1cc[c]c(S)c1 + [H],113.8
tert-butyl,CC(C)(C)c1cccc(OCO)c1,CC(C)(C)c1[c]ccc(OCO)c1 + [H],112.2
carboxy,O=C(O)c1cccc(OCO)c1,O=C(O)c1[c]ccc(OCO)c1 + [H],114.7
aminomethyl,NCc1cccc(OCO)c1,NCc1[c]ccc(OCO)c1 + [H],113.4
amino,Nc1cccc(OCO)c1,Nc1[c]ccc(OCO)c1 + [H],114.1
trifluoromethyl,OCOc1cccc(C(F)(F)F)c1,OCOc1cc[c]c(C(F)(F)F)c1 + [H],115.1